Geometry, calculated (gas phase, Å, at the energy minimum)

35
C12H17N3O2S
C -0.8505 -0.3455 -2.0468
O -3.1851 -0.0343 1.1352
H -1.7985 -2.2604 0.6667
C 2.1111 1.3085 3.3707
H 0.4405 -2.7543 -0.2547
C 3.2770 1.9425 2.9413
H 1.9227 1.1876 4.4279
C 1.1896 0.8343 2.4497
H 0.4542 -1.1561 -3.5390
H -2.4976 -2.3421 -0.9626
H -1.7251 -0.4923 -2.6791
C 3.5198 2.1145 1.5838
C -0.4456 -2.9545 -0.8762
S -2.8084 0.2928 -0.2080
H -1.9251 2.2451 -1.2142
C 2.5953 1.6538 0.6536
N -0.3228 -0.2175 0.4468
C -1.6026 -2.0946 -0.3911
H 4.4201 2.6102 1.2506
H 3.9897 2.3072 3.6672
O -3.7266 0.0603 -1.2854
N -0.2063 -2.6824 -2.2873
C -1.2738 -0.6160 -0.6067
C -2.3477 1.9988 -0.2447
H 1.1669 -1.0932 -1.9217
H 0.2800 0.3428 2.7617
H 0.4865 -3.3233 -2.6478
H -0.7050 -4.0053 -0.7581
C 1.4440 1.0063 1.0880
H -1.6517 2.2077 0.5614
H -3.2808 2.5367 -0.0925
H -0.4995 0.6790 -2.1559
N 0.5574 0.5736 0.0566
C 0.2469 -1.3107 -2.4809
H 2.7509 1.7810 -0.4085

Structure: CS(=O)(=O)C1(/N=N/c2ccccc2)CCNCC1

25
C11H10N2O2
H 1.2708 2.2097 1.6395
C -0.4093 -3.2136 -0.8227
C -0.2419 4.1112 0.5000
C -0.5357 5.3814 0.2059
C -0.7564 -0.9691 -0.0965
C 0.8176 -3.2724 -0.1795
H -0.5724 6.1331 0.9793
O -0.1699 -5.3883 -1.5444
C 1.0055 0.1792 1.2807
H 0.1862 1.2664 -1.0947
H -0.7369 5.6693 -0.8155
C 0.4886 -0.9799 0.5435
H -2.1675 -2.0912 -1.2833
N -0.8838 -4.3962 -1.5515
C 1.2541 -2.1523 0.5092
N -0.2016 3.1541 -0.5181
C 0.2326 1.9698 -0.2684
H -0.0641 3.8160 1.5296
C -1.2101 -2.0835 -0.7873
H 2.2069 -2.1780 1.0198
H 1.5907 -0.0570 2.1619
H 1.4018 -4.1776 -0.2234
O -1.9621 -4.3154 -2.1203
C 0.8436 1.4787 0.9668
H -1.3868 -0.0945 -0.0305

Structure: C=C/N=C\C=C/c1ccc([N+](=O)[O-])cc1

34
C14H14N4O2
O 2.6968 1.4510 -0.6309
H -3.8166 -2.6905 -0.2783
C -1.2578 -1.6074 -0.9559
C -3.2046 -0.0793 -0.3696
H -5.0630 -0.7127 -1.2517
H -1.1594 1.3132 0.7555
C -2.1834 -2.5591 -1.6764
H -4.2827 -2.9466 -1.9533
H 2.5964 -2.2525 -0.6610
H -3.6177 -0.2818 0.6232
C -1.7366 -0.4343 -0.3663
C 1.0294 -1.0600 -0.2812
H 2.9904 -0.6584 -0.4967
H -3.7541 -0.5129 -2.4072
C 0.1061 -1.8917 -0.9090
O 1.3287 0.9365 1.0936
N 4.8192 3.9734 1.9446
C 3.0924 2.4023 1.5062
H -1.8747 -3.5854 -1.4724
H 2.0122 1.8709 3.3016
H 4.4490 3.2402 0.0569
N 3.5023 3.2300 3.6931
N 4.4917 3.9731 3.2280
C 0.5197 0.0963 0.3121
C 2.8051 2.4544 2.8578
H -2.0683 -2.4088 -2.7541
H -3.3175 0.9927 -0.5380
C -3.6442 -2.3490 -1.3026
C 4.1401 3.2045 1.0920
H 0.4693 -2.7994 -1.3785
C -3.9953 -0.8710 -1.4026
N 2.3838 -1.3977 -0.1709
C 2.3675 1.5543 0.5226
C -0.8242 0.4058 0.2698

Structure: Nc1cc2c(cc1OC(=O)c1cnnnc1)CCCC2